Computed geometry (isolated molecules, Å, at the energy minimum)

34
C11H13ClN4O3S2
H 1.016 2.437 0.667
N -0.739 2.009 -0.463
C 0.684 -4.619 -2.001
C 2.285 -0.290 -1.531
H 0.239 3.798 -0.147
N -1.122 3.616 3.930
H 0.669 -5.703 -1.911
H -0.555 -2.026 0.290
S -2.617 3.786 3.243
C -0.730 3.191 1.665
H -2.405 2.987 -0.116
N 1.279 0.457 -1.109
N -0.724 0.678 0.011
Cl 3.552 0.546 -2.357
H -1.874 -0.592 1.205
H -2.502 -0.382 -0.446
H 3.247 -2.220 -1.694
H 0.780 3.145 3.282
C -2.081 3.449 1.653
S 1.322 -4.022 -0.467
C 2.389 -1.660 -1.361
O -2.910 3.427 0.596
O 2.686 -4.442 -0.360
H -0.322 -4.233 -2.140
H -2.637 0.922 0.751
O 0.370 -4.325 0.558
C -2.007 0.117 0.392
C 1.319 -2.260 -0.702
H -0.278 2.002 -1.368
C -0.251 3.300 2.992
C 0.247 -1.532 -0.234
C 0.277 -0.138 -0.448
C 0.051 2.886 0.427
H 1.345 -4.311 -2.806
SMILES: CN(NCc1cnsc1O)c1cc(S(C)(=O)=O)cc(Cl)n1

29
C9H14N4O2
C 1.958 -0.053 1.368
H 3.001 -0.053 1.686
C 0.349 0.838 -2.061
H 0.849 1.771 -2.317
N -1.755 -2.143 0.026
C -2.895 -2.947 -0.162
H 2.430 1.286 -0.273
C 1.860 0.377 -0.095
N -0.825 -2.498 0.932
C -1.497 2.132 -0.131
C -0.355 -0.610 -0.146
H 1.038 3.149 0.763
C 0.073 -1.536 0.838
H -2.149 1.270 -0.026
H 1.204 -1.659 2.640
C 1.359 -1.446 1.583
H -2.857 -3.807 0.514
H 1.426 0.669 1.987
H -1.821 2.912 0.552
C 0.410 0.617 -0.553
H 2.285 -0.401 -0.734
H 0.850 0.019 -2.574
O 0.665 2.907 -0.088
H -1.558 2.510 -1.153
H -0.679 0.870 -2.416
N -1.507 -1.015 -0.649
O -3.760 -2.703 -0.948
N -0.138 1.752 0.237
H 2.041 -2.208 1.199
SMILES: CN(O)[C@@]1(C)CCCc2nn(C=O)nc21